Conformers (calculated, gas phase, atoms numbered as in the SMILES, hydrogens last, machine-learned potential, ±0.1 kcal/mol):

**CC(=O)O[C@@H]1CCN(C#N)C1**

| conformer | shape | relative energy (kcal/mol) |
| --- | --- | --- |
| 1 | C1-C2-O4-C5 180°; C2-O4-C5-C6 -170° | 0.00 |
| 2 | C1-C2-O4-C5 -180°; C2-O4-C5-C6 -82° | 0.25 |
| 3 | C1-C2-O4-C5 178°; C2-O4-C5-C6 -172° | 1.38 |
| 4 | C1-C2-O4-C5 -179°; C2-O4-C5-C6 -78° | 1.52 |
| 5 | C1-C2-O4-C5 -179°; C2-O4-C5-C6 56° | 3.07 |

**CC(=O)O[C@@H]1CCN(C(C)C)C1**

| conformer | shape | relative energy (kcal/mol) |
| --- | --- | --- |
| 1 | C1-C2-O4-C5 180°; C2-O4-C5-C6 -173°; C7-N8-C9-C10 59° | 0.00 |
| 2 | C1-C2-O4-C5 179°; C2-O4-C5-C6 -168°; C7-N8-C9-C10 -61° | 0.13 |
| 3 | C1-C2-O4-C5 180°; C2-O4-C5-C6 -81°; C7-N8-C9-C10 -179° | 0.42 |
| 4 | C1-C2-O4-C5 180°; C2-O4-C5-C6 -174°; C7-N8-C9-C10 -52° | 1.51 |
| 5 | C1-C2-O4-C5 -180°; C2-O4-C5-C6 -173°; C7-N8-C9-C10 -63° | 1.53 |